Geometry, calculated (gas phase, Å, at the energy minimum):

24
C8H13NO2
H 3.157 -0.713 -1.790
H -2.231 -0.113 1.206
O 0.367 -0.491 1.642
H 0.038 -0.015 -2.133
C 1.672 -2.272 -0.110
H -2.965 2.302 0.572
H 0.274 0.285 2.202
H -2.936 0.140 -0.388
C 0.468 -0.049 0.297
C -0.864 -0.277 -0.435
O -0.798 0.262 -1.746
N -0.435 2.485 2.419
C -1.978 1.880 0.393
C -1.123 2.261 1.517
H -1.047 -1.357 -0.476
H 0.740 -2.788 -0.343
H -1.585 2.327 -0.521
H 2.319 0.892 -1.409
H 2.473 -2.726 -0.689
C 1.572 -0.805 -0.399
H 1.863 -2.427 0.950
C 2.387 -0.177 -1.251
H 0.702 1.017 0.254
C -2.071 0.357 0.237

Structure: C=C(C)[C@H](O)[C@H](O)CCC#N

24
C8H13NO2
H -1.688 0.953 2.659
O 1.892 -0.770 -1.434
H 0.985 1.077 -1.300
H -1.276 0.149 -1.098
H -0.786 -0.648 2.469
N -2.908 -2.851 -2.101
H -0.600 2.441 -0.211
H 0.924 -0.907 0.987
C -0.716 -1.932 -1.004
C -0.905 0.386 2.174
H -0.829 -2.002 0.077
H 0.124 -2.561 -1.295
H 2.436 0.615 1.778
H -0.440 -0.442 -2.527
H -0.954 2.899 1.455
H 0.717 2.873 0.865
C 0.860 0.056 -0.924
C -1.936 -2.460 -1.614
C -0.248 2.369 0.820
H 2.707 -0.477 -1.017
C -0.460 -0.487 -1.439
C -0.118 0.937 1.247
O 2.259 0.666 0.836
C 0.960 0.114 0.596

Structure: C=C(C)[C@H](O)[C@@H](O)CCC#N